# Acidities, computed (gas phase, 298.15 K, ±0.6 kcal/mol)

## COC(=O)c1cccc2cc(NC(C)=O)[nH]c12

ion formed	atom	deprotonation enthalpy (kcal/mol)
COC(=O)c1cccc2cc([N-]C(C)=O)[nH]c12	N	334.8
COC(=O)c1cccc2cc(NC(C)=O)[n-]c12	N	341.6
[CH2-]C(=O)Nc1cc2cccc(C(=O)OC)c2[nH]1	C	355.2

## COC(=O)c1cccc2cc(SC)[nH]c12

ion formed	atom	deprotonation enthalpy (kcal/mol)
COC(=O)c1cccc2cc(SC)[n-]c12	N	345.3

## COC(=O)c1cccc2cc([N+](=O)[O-])[nH]c12

ion formed	atom	deprotonation enthalpy (kcal/mol)
COC(=O)c1cccc2cc([N+](=O)[O-])[n-]c12	N	334.8